**Conformers of C=C[C@@H](Br)OC#N (computed, isolated molecules, atoms numbered as in the SMILES, hydrogens last, machine-learned potential, ±0.1 kcal/mol)**

conformer	shape	energy above the lowest (kcal/mol)
1	C1-C2-C3-Br4 118°; C2-C3-O5-C6 -54°	0.00
2	C1-C2-C3-Br4 116°; C2-C3-O5-C6 171°	0.04
3	C1-C2-C3-Br4 -121°; C2-C3-O5-C6 169°	0.27
4	C1-C2-C3-Br4 1°; C2-C3-O5-C6 -57°	0.82
5	C1-C2-C3-Br4 10°; C2-C3-O5-C6 166°	1.15